A distorted molecule: calculated positions (Å), displacements from the relaxed shape (Å), forces (eV/Å, ±0.009) and work on the way back, half of force times distance (eV); atoms in the order of the SMILES, hydrogens last

# C=C[C@@H](O/C=C\CC(=O)O)SC

C1: at (-0.16, -2.49, 2.21); moved by (0.06, 0.01, -0.01); force (-5.72, -0.55, -0.76); work (0.17)
C2: at (-1.37, -2.03, 1.62); moved by (-0.04, 0.02, -0.02); force (4.56, -1.41, 1.75); work (0.12)
C3: at (-1.43, -0.82, 0.80); moved by (-0.02, -0.02, -0.02); force (0.26, 1.12, 0.00); work (0.01)
O4: at (-0.17, -0.17, 0.60); moved by (-0.02, 0.02, 0.02); force (0.71, -0.82, -0.80); work (0.02)
C5: at (0.70, -0.82, -0.28); moved by (0.00, 0.02, -0.01); force (-0.38, -0.80, -0.10); work (0.01)
C6: at (1.85, -0.25, -0.66); moved by (0.01, 0.01, -0.02); force (-1.01, -0.09, 0.73); work (0.01)
C7: at (2.23, 1.11, -0.19); moved by (-0.01, 0.01, -0.02); force (1.33, -0.07, 1.01); work (0.02)
C8: at (1.57, 2.21, -0.95); moved by (0.00, -0.01, -0.02); force (0.71, 0.46, 1.18); work (0.01)
O9: at (0.70, 2.12, -1.74); moved by (-0.01, 0.00, 0.02); force (-1.20, -0.14, -1.28); work (0.01)
O10: at (2.08, 3.40, -0.56); moved by (0.00, -0.02, -0.01); force (0.75, -0.41, 0.59); work (0.00)
S11: at (-2.32, -1.14, -0.71); moved by (0.01, 0.03, -0.01); force (-0.27, -0.51, -0.36); work (0.01)
C12: at (-2.37, 0.52, -1.38); moved by (0.03, 0.02, -0.01); force (-3.36, -0.05, 0.10); work (0.05)
H13: at (0.73, -1.98, 2.15); moved by (0.01, 0.00, 0.04); force (1.79, 1.04, -0.32); work (0.00)
H14: at (-0.24, -3.39, 2.84); moved by (-0.01, 0.01, 0.02); force (0.23, 0.55, -0.38); work (0.00)
H15: at (-2.28, -2.56, 1.77); moved by (-0.01, 0.02, 0.00); force (-0.56, -0.43, 0.10); work (0.00)
H16: at (-1.96, -0.05, 1.35); moved by (0.01, -0.02, -0.01); force (-0.39, 0.22, 0.12); work (0.00)
H17: at (0.38, -1.84, -0.63); moved by (0.00, -0.03, -0.01); force (0.32, 1.31, 0.48); work (0.02)
H18: at (2.46, -0.81, -1.33); moved by (-0.02, -0.01, -0.01); force (0.32, -0.10, -0.28); work (0.00)
H19: at (1.98, 1.25, 0.90); moved by (0.01, 0.00, 0.02); force (0.09, -0.09, -1.08); work (0.01)
H20: at (3.34, 1.28, -0.25); moved by (0.02, 0.03, -0.01); force (-0.97, -0.22, 0.00); work (0.01)
H21: at (1.65, 4.09, -1.04); moved by (0.06, 0.01, 0.02); force (-0.58, 0.62, -0.57); work (0.02)
H22: at (-2.95, 1.18, -0.68); moved by (-0.02, 0.02, 0.01); force (0.66, -0.53, -0.64); work (0.02)
H23: at (-1.42, 0.87, -1.54); moved by (-0.02, -0.01, 0.03); force (1.94, 0.86, -0.44); work (0.03)
H24: at (-2.97, 0.46, -2.33); moved by (-0.02, 0.02, -0.02); force (0.77, 0.05, 0.95); work (0.02)

Sum of the work: 0.58 eV. Energy above the relaxed shape: 0.60 eV